# Vibrations of C=C(NO)N[C@@H]1NC(Cl)(Cl)[C@@](C(=O)SC)(C(F)(F)F)C(F)(F)[C@H]1S, C10H12Cl2F5N3O2S2, computed (isolated molecules, harmonic)

Frequencies (harmonic, cm-1): 24, 43, 48, 61, 75, 85, 92, 96, 126, 136, 147, 166, 172, 180, 186, 192, 195, 209, 222, 241, 247, 258, 270, 281, 294, 304, 314, 319, 326, 355, 366, 385, 387, 457, 492, 532, 541, 546, 552, 566, 580, 600, 618, 642, 667, 713, 728, 737, 744, 766, 771, 801, 813, 840, 858, 886, 950, 982, 988, 991, 1014, 1019, 1025, 1064, 1071, 1076, 1115, 1139, 1175, 1192, 1210, 1226, 1243, 1253, 1265, 1303, 1312, 1329, 1357, 1363, 1395, 1404, 1445, 1467, 1477, 1483, 1495, 1533, 1712, 1720, 2708, 3034, 3064, 3134, 3165, 3170, 3186, 3290, 3502, 3519, 3543, 3829
Zero-point energy: 6.459 eV
Entropy at 298.15 K (vibrations below 60 cm^-1 counted as 60): 704.7 J/(mol K)
Rotational constants (GHz): 0.272, 0.136, 0.129